## Computed electron affinities of radicals (isolated molecules, 298.15 K, machine-learned potential, ±0.02 eV)

radical	anion	electron affinity (eV)
COC([O])C=CC=O	COC([O-])C=CC=O	3.028